**Conformers (computed, gas phase, atoms numbered as in the SMILES, hydrogens last, ±0.1 kcal/mol)**

**C[C@H]1CCC[C@H](c2ccccc2)N1**

| conformer | shape | relative energy (kcal/mol) |
| --- | --- | --- |
| 1 | C5-C6-C7-C8 105°; C1 on C2 axial; C7 on C6 equatorial | 0.00 |
| 2 | C5-C6-C7-C8 -53°; C1 on C2 axial; C7 on C6 equatorial | 2.27 |
| 3 | C5-C6-C7-C8 -85° | 4.33 |
| 4 | C5-C6-C7-C8 -70° | 4.85 |
| 5 | C5-C6-C7-C8 -60° | 5.31 |

**C[C@H]1CCC[C@@H](c2ccccc2)N1**

| conformer | shape | relative energy (kcal/mol) |
| --- | --- | --- |
| 1 | C5-C6-C7-C8 -105°; C1 on C2 equatorial; C7 on C6 equatorial | 0.00 |
| 2 | C5-C6-C7-C8 -127°; C1 on C2 equatorial; C7 on C6 equatorial | 2.81 |
| 3 | C5-C6-C7-C8 -101° | 6.82 |

**CC[C@H]1CCC[C@@H](Br)N1**

| conformer | shape | relative energy (kcal/mol) |
| --- | --- | --- |
| 1 | C1-C2-C3-C4 176°; C2 on C3 equatorial; Br8 on C7 equatorial | 0.00 |
| 2 | C1-C2-C3-C4 63°; C2 on C3 equatorial; Br8 on C7 equatorial | 0.25 |
| 3 | C1-C2-C3-C4 -60°; C2 on C3 equatorial; Br8 on C7 equatorial | 0.78 |
| 4 | C1-C2-C3-C4 174°; C2 on C3 equatorial; Br8 on C7 equatorial | 1.06 |
| 5 | C1-C2-C3-C4 61°; C2 on C3 equatorial; Br8 on C7 equatorial | 1.42 |

**CC[C@H]1CCC[C@H](C#N)N1**

| conformer | shape | relative energy (kcal/mol) |
| --- | --- | --- |
| 1 | C1-C2-C3-C4 175°; C2 on C3 equatorial; C8 on C7 axial | 0.00 |
| 2 | C1-C2-C3-C4 -178° | 6.28 |
| 3 | C1-C2-C3-C4 -56° | 6.95 |
| 4 | C1-C2-C3-C4 -54°; C2 on C3 axial; C8 on C7 equatorial | 7.94 |
| 5 | C1-C2-C3-C4 179° | 8.00 |